Relaxed molecules: calculated positions (Å); atoms in the order of the SMILES, hydrogens last

CC(C)C(=O)CC(=O)c1ccc(Cl)cc1:

| atom | x (Å) | y (Å) | z (Å) |
| --- | --- | --- | --- |
| C1 | -1.359 | -3.039 | 0.401 |
| C2 | -0.237 | -2.492 | -0.465 |
| C3 | -0.001 | -3.378 | -1.694 |
| C4 | -0.545 | -1.091 | -0.946 |
| O5 | -1.673 | -0.660 | -1.043 |
| C6 | 0.656 | -0.227 | -1.318 |
| C7 | 1.276 | 0.355 | -0.056 |
| O8 | 2.182 | -0.234 | 0.501 |
| C9 | 0.742 | 1.636 | 0.480 |
| C10 | -0.452 | 2.194 | 0.024 |
| C11 | -0.919 | 3.387 | 0.563 |
| C12 | -0.174 | 4.021 | 1.547 |
| Cl13 | -0.737 | 5.517 | 2.205 |
| C14 | 1.019 | 3.479 | 2.017 |
| C15 | 1.467 | 2.282 | 1.485 |
| H16 | -1.519 | -2.418 | 1.280 |
| H17 | -1.117 | -4.048 | 0.732 |
| H18 | -2.290 | -3.070 | -0.161 |
| H19 | 0.695 | -2.440 | 0.105 |
| H20 | -0.914 | -3.449 | -2.285 |
| H21 | 0.794 | -2.994 | -2.331 |
| H22 | 0.279 | -4.381 | -1.377 |
| H23 | 0.329 | 0.551 | -2.001 |
| H24 | 1.425 | -0.842 | -1.780 |
| H25 | -1.043 | 1.690 | -0.727 |
| H26 | -1.847 | 3.823 | 0.226 |
| H27 | 1.577 | 3.993 | 2.785 |
| H28 | 2.385 | 1.831 | 1.835 |

O=C(O)CCO/C=C\CF:

C7=C8 Z: O6 and C9 on the same side

| atom | x (Å) | y (Å) | z (Å) |
| --- | --- | --- | --- |
| O1 | 0.712 | -0.794 | -2.698 |
| C2 | 0.529 | 0.380 | -2.518 |
| O3 | -0.222 | 1.140 | -3.337 |
| C4 | 1.128 | 1.191 | -1.399 |
| C5 | 1.396 | 0.337 | -0.186 |
| O6 | 0.133 | -0.024 | 0.358 |
| C7 | 0.188 | -0.984 | 1.314 |
| C8 | -0.820 | -1.216 | 2.156 |
| C9 | -2.079 | -0.429 | 2.165 |
| F10 | -2.246 | 0.189 | 3.405 |
| H11 | -0.538 | 0.555 | -4.039 |
| H12 | 2.064 | 1.613 | -1.769 |
| H13 | 0.470 | 2.021 | -1.151 |
| H14 | 1.947 | -0.560 | -0.471 |
| H15 | 1.970 | 0.896 | 0.556 |
| H16 | 1.097 | -1.577 | 1.331 |
| H17 | -0.713 | -2.025 | 2.862 |
| H18 | -2.062 | 0.349 | 1.406 |
| H19 | -2.952 | -1.064 | 2.015 |

CS/C=C\OS(=O)(=O)O:

C3=C4 Z: S2 and O5 on the same side

| atom | x (Å) | y (Å) | z (Å) |
| --- | --- | --- | --- |
| C1 | 1.484 | -1.083 | -1.353 |
| S2 | 1.259 | -0.953 | 0.437 |
| C3 | -0.448 | -1.348 | 0.530 |
| C4 | -1.423 | -0.542 | 0.944 |
| O5 | -1.278 | 0.763 | 1.374 |
| S6 | -0.746 | 1.914 | 0.393 |
| O7 | -0.750 | 1.401 | -0.929 |
| O8 | -1.444 | 3.080 | 0.752 |
| O9 | 0.713 | 2.093 | 0.899 |
| H10 | 0.860 | -0.350 | -1.853 |
| H11 | 2.534 | -0.886 | -1.551 |
| H12 | 1.239 | -2.090 | -1.680 |
| H13 | -0.730 | -2.355 | 0.249 |
| H14 | -2.444 | -0.881 | 1.026 |
| H15 | 1.173 | 1.235 | 0.758 |

CCCCCc1ccncc1:

| atom | x (Å) | y (Å) | z (Å) |
| --- | --- | --- | --- |
| C1 | -1.207 | 3.225 | -1.224 |
| C2 | -1.241 | 2.429 | 0.073 |
| C3 | -1.004 | 0.942 | -0.153 |
| C4 | -1.050 | 0.136 | 1.136 |
| C5 | -0.844 | -1.366 | 0.918 |
| C6 | 0.519 | -1.686 | 0.371 |
| C7 | 0.717 | -2.053 | -0.956 |
| C8 | 2.007 | -2.302 | -1.412 |
| N9 | 3.097 | -2.210 | -0.648 |
| C10 | 2.902 | -1.859 | 0.627 |
| C11 | 1.655 | -1.591 | 1.174 |
| H12 | -1.399 | 4.283 | -1.050 |
| H13 | -0.234 | 3.135 | -1.708 |
| H14 | -1.959 | 2.858 | -1.922 |
| H15 | -2.205 | 2.569 | 0.569 |
| H16 | -0.482 | 2.812 | 0.760 |
| H17 | -0.038 | 0.801 | -0.643 |
| H18 | -1.761 | 0.558 | -0.845 |
| H19 | -0.288 | 0.506 | 1.827 |
| H20 | -2.015 | 0.288 | 1.624 |
| H21 | -0.978 | -1.890 | 1.866 |
| H22 | -1.606 | -1.740 | 0.232 |
| H23 | -0.122 | -2.145 | -1.632 |
| H24 | 2.173 | -2.588 | -2.443 |
| H25 | 3.791 | -1.793 | 1.241 |
| H26 | 1.572 | -1.315 | 2.217 |